**Reaction enthalpies from bond strengths, calculated (isolated molecules, 298.15 K, bond dissociation enthalpies in kJ/mol, machine-learned potential, ±2 kJ/mol)**

COc1cc[nH]c(=O)c1 + ClCl -> Cl + O=c1cc(OCCl)cc[nH]1; broken H-C in COc1cc[nH]c(=O)c1 415, Cl-Cl in ClCl 242; formed H-Cl in Cl 431, C-Cl in O=c1cc(OCCl)cc[nH]1 345; ΔH 657 - 776 = -119 kJ/mol